Bond dissociation enthalpy by substituent (computed, gas phase, 298.15 K, from a machine-learned potential, ±2 kJ/mol):

substituent: molecule; product; bond dissociation enthalpy (kJ/mol)
- tert-butyl: CC(C)(C)c1cccnc1Cl; CC(C)(C)c1c[c]cnc1Cl + [H]; 476
- cyclopropyl: Clc1ncccc1C1CC1; Clc1nc[c]cc1C1CC1 + [H]; 476
- ethyl: CCc1cccnc1Cl; CCc1c[c]cnc1Cl + [H]; 477
- ethynyl: C#Cc1cccnc1Cl; C#Cc1c[c]cnc1Cl + [H]; 478
- carbamoyl: NC(=O)c1cccnc1Cl; NC(=O)c1c[c]cnc1Cl + [H]; 479
- methoxycarbonyl: COC(=O)c1cccnc1Cl; COC(=O)c1c[c]cnc1Cl + [H]; 479
- trifluoromethyl: FC(F)(F)c1cccnc1Cl; FC(F)(F)c1c[c]cnc1Cl + [H]; 480
- nitro: O=[N+]([O-])c1cccnc1Cl; O=[N+]([O-])c1c[c]cnc1Cl + [H]; 481